## Enthalpies of isomers (calculated, gas phase, 298.15 K, ±1.5 kJ/mol)

### C6H9ClO

isomer	ΔH relative to the lowest isomer listed (kJ/mol)
COCC#CCCCl	114.5
OCCC#CCCCl	57.7
C=C(/C=C/Cl)COC	49.8
C=C(Cl)/C=C/COC	45.7
C=COCC(=C)CCl	41.6
C=C(/C=C/OC)CCl	33.1
C=C(/C=C/CO)CCl	8.5
C=C(Cl)/C=C/CCO	0.0

### C14H15ClO

isomer	ΔH relative to the lowest isomer listed (kJ/mol)
C=C[C@@H](O/C=C\C1CC1)c1ccc(Cl)cc1	0.0
C=C[C@@H](O/C=C/C1CC1)c1ccc(Cl)cc1	0.0

### C8H10O3

isomer	ΔH relative to the lowest isomer listed (kJ/mol)
C#CC[C@@H](O)C(=O)C[C@@H]1CO1	321.8
O[C@@H](Cc1ccco1)[C@H]1CO1	201.9
C#CCC(=O)[C@@H](O)CC(C)=O	195.2
CC#CCC(=O)[C@@H](O)C(C)=O	182.0
CCC(=O)[C@@H](O)c1ccco1	90.2
C[C@@H](O)C(=O)Cc1ccco1	85.9
OC(O)COc1ccccc1	51.9
CC(O)(O)Oc1ccccc1	0.0